Calculated positions (Å) and forces (eV/Å, ±0.009), a distorted molecule. Atoms in the order of the SMILES, hydrogens last

## NCCC(=O)C[C@@H](O)c1ccncc1

Energy above the relaxed shape: 1.783 eV

atom x y z Fx Fy Fz
N1 2.768 1.820 0.171 -2.574 1.207 -3.842
C2 1.947 3.072 0.000 1.350 1.555 -1.218
C3 0.500 2.795 0.352 -0.644 1.414 -3.472
C4 -0.156 1.894 -0.750 0.918 1.455 0.146
O5 0.048 2.198 -1.918 -0.632 -0.881 0.876
C6 -0.925 0.662 -0.283 -0.058 1.386 -2.931
C7 0.005 -0.505 -0.413 0.514 -1.183 2.037
O8 1.020 -0.498 0.576 2.084 2.761 -1.157
C9 -0.679 -1.749 -0.091 -4.330 -3.760 -0.612
C10 -0.616 -2.514 1.115 0.642 1.766 0.375
C11 -1.404 -3.643 1.404 -0.899 3.663 -7.426
N12 -2.287 -4.088 0.475 -0.079 0.744 -0.719
C13 -2.436 -3.375 -0.709 1.085 -0.149 1.529
C14 -1.702 -2.222 -1.034 1.529 -1.100 2.658
H15 3.064 1.771 1.055 1.466 -0.328 4.225
H16 3.565 1.919 -0.417 0.641 -0.163 -0.366
H17 2.370 3.974 0.613 -0.722 -1.635 -0.945
H18 2.046 3.374 -1.125 -0.371 -0.502 2.090
H19 0.470 2.280 1.218 -0.315 -1.419 3.166
H20 -0.122 3.732 0.399 0.676 -0.832 0.088
H21 -1.816 0.609 -0.920 0.386 -0.438 -0.333
H22 -1.332 0.765 0.660 -0.230 0.165 2.300
H23 0.412 -0.596 -1.394 0.362 0.264 -0.934
H24 1.674 0.228 0.261 -0.890 -1.313 0.983
H25 -0.007 -2.079 1.920 0.002 -0.503 -0.477
H26 -1.358 -4.133 2.236 0.378 -2.764 4.815
H27 -3.156 -3.792 -1.404 0.018 0.059 0.100
H28 -1.796 -1.761 -1.976 -0.307 0.531 -0.954

Bond to hydrogen, length, relaxed length, force on H away from its neighbour:
N1–H15 0.934 1.011 4.483
N1–H16 0.995 1.011 0.713
C2–H17 1.170 1.092 -2.017
C2–H18 1.169 1.088 -2.172
C3–H19 1.008 1.090 3.454
C3–H20 1.126 1.093 -1.062
C6–H21 1.097 1.089 -0.099
C6–H22 1.032 1.090 2.208
C7–H23 1.066 1.096 0.975
O8–H24 1.027 0.976 -1.797
C10–H25 1.099 1.079 -0.547
C11–H26 0.967 1.083 5.563
C13–H27 1.084 1.083 -0.099
C14–H28 1.053 1.083 1.113